## Bond strengths, computed (isolated molecules, 298.15 K, ±2 kJ/mol)

### COCCC(=NO)c1ccc(C#N)cc1

bond: radicals formed; bond dissociation enthalpy (kJ/mol)
N-O: COCCC(=[N])c1ccc(C#N)cc1 + hydroxyl radical, [OH]; 269
C-C: [CH2]OC + [CH2]C(=NO)c1ccc(C#N)cc1; 315
O-H: COCCC(=N[O])c1ccc(C#N)cc1 + hydrogen atom, [H]; 351
C-O: methyl radical, [CH3] + N#Cc1ccc(C(CC[O])=NO)cc1; 353
C-O: methoxy radical, C[O] + [CH2]CC(=NO)c1ccc(C#N)cc1; 365
C-H: COC[CH]C(=NO)c1ccc(C#N)cc1 + hydrogen atom, [H]; 379
C-H: CO[CH]CC(=NO)c1ccc(C#N)cc1 + hydrogen atom, [H]; 399
C-C: [CH2]COC + N#Cc1ccc([C]=NO)cc1; 404
C-H: [CH2]OCCC(=NO)c1ccc(C#N)cc1 + hydrogen atom, [H]; 405
C-C: COCC[C]=NO + N#Cc1cc[c]cc1; 466
C-H: COCCC(=NO)c1[c]cc(C#N)cc1 + hydrogen atom, [H]; 474
C-H: COCCC(=NO)c1c[c]c(C#N)cc1 + hydrogen atom, [H]; 478
C-C: COCCC(=NO)c1cc[c]cc1 + [C]#N; 562

### O=C(OCCO)C(O)Cc1ccccc1

C-C: O=C([CH]O)OCCO + benzyl radical, [CH2]c1ccccc1; 274
C-H: O=C(OCCO)[C](O)Cc1ccccc1 + hydrogen atom, [H]; 348
C-C: [CH2]OC(=O)C(O)Cc1ccccc1 + [CH2]O; 371
C-O: O=C([CH]Cc1ccccc1)OCCO + hydroxyl radical, [OH]; 382
C-C: O=[C]OCCO + O[CH]Cc1ccccc1; 383
C-H: O=C(OCCO)C(O)[CH]c1ccccc1 + hydrogen atom, [H]; 384
C-O: [O]C(=O)C(O)Cc1ccccc1 + [CH2]CO; 391
C-H: O=C(OC[CH]O)C(O)Cc1ccccc1 + hydrogen atom, [H]; 397
C-O: [CH2]COC(=O)C(O)Cc1ccccc1 + hydroxyl radical, [OH]; 402
C-H: O=C(O[CH]CO)C(O)Cc1ccccc1 + hydrogen atom, [H]; 415
C-O: O=[C]C(O)Cc1ccccc1 + [O]CCO; 430
C-C: [CH2]C(O)C(=O)OCCO + phenyl radical, [c]1ccccc1; 443
O-H: [O]CCOC(=O)C(O)Cc1ccccc1 + hydrogen atom, [H]; 447
O-H: [O]C(Cc1ccccc1)C(=O)OCCO + hydrogen atom, [H]; 458
C-H: O=C(OCCO)C(O)Cc1[c]cccc1 + hydrogen atom, [H]; 469
C-H: O=C(OCCO)C(O)Cc1c[c]ccc1 + hydrogen atom, [H]; 472
C-H: O=C(OCCO)C(O)Cc1cc[c]cc1 + hydrogen atom, [H]; 474

### CC#CN(C(=O)O)[N+](=O)[O-]

N-N: CC#C[N]C(=O)O + O=[N+][O-]; 106
C-N: CC#C[N][N+](=O)[O-] + O=[C]O; 305
C-H: [CH2]C#CN(C(=O)O)[N+](=O)[O-] + hydrogen atom, [H]; 381
C-O: CC#CN([C]=O)[N+](=O)[O-] + hydroxyl radical, [OH]; 450
O-H: CC#CN(C([O])=O)[N+](=O)[O-] + hydrogen atom, [H]; 465
C-N: [C]#CC + O=C(O)[N][N+](=O)[O-]; 490
C-C: methyl radical, [CH3] + [C]#CN(C(=O)O)[N+](=O)[O-]; 515

### COC(=O)C=CC(O)S

C-S: COC(=O)C=C[CH]O + sulfanyl radical, [SH]; 195
C-O: COC(=O)C=C[CH]S + hydroxyl radical, [OH]; 315
C-H: COC(=O)C=C[C](O)S + hydrogen atom, [H]; 320
C-O: methyl radical, [CH3] + [O]C(=O)C=CC(O)S; 365
S-H: COC(=O)C=CC(O)[S] + hydrogen atom, [H]; 367
C-C: [CH]=CC(=O)OC + O[CH]S; 402
C-H: [CH2]OC(=O)C=CC(O)S + hydrogen atom, [H]; 411
C-O: methoxy radical, C[O] + O=[C]C=CC(O)S; 416
O-H: COC(=O)C=CC([O])S + hydrogen atom, [H]; 434
C-C: CO[C]=O + [CH]=CC(O)S; 444
C-H: COC(=O)C=[C]C(O)S + hydrogen atom, [H]; 451
C-H: COC(=O)[C]=CC(O)S + hydrogen atom, [H]; 464